Geometry (calculated, isolated molecules, Å, at the energy minimum):

NC[C@H]1CCCNC1, C6H14N2:

22
NC[C@H]1CCCNC1 C6H14N2
H -0.7342 -1.5717 -0.6779
H -2.1269 -1.7198 1.3435
H -0.5469 1.4037 -0.0771
N 0.7146 0.0397 1.8136
H -0.6730 0.7193 -2.4872
C -1.1411 -0.6462 -0.2549
C 1.1123 0.1707 0.4176
H 0.2789 -2.0408 1.6806
H 1.4474 1.8255 -3.0638
N 1.1665 1.7572 -2.0955
H -0.3991 -1.1850 3.0743
H 1.5349 -0.0628 2.3941
C -1.4578 -0.8668 1.2206
H 1.8367 0.9764 0.3233
H 0.6956 2.6240 -1.8696
C 0.2528 0.6308 -1.9052
C -0.1116 0.4650 -0.4391
C -0.1791 -1.0940 2.0108
H 1.5838 -0.7505 0.0332
H 0.7607 -0.2730 -2.2503
H -1.9632 0.0139 1.6220
H -2.0511 -0.4155 -0.8130

Rotational constants (GHz): 4.008, 1.346, 1.086

NC[C@H]1CCCOCC1, C7H15NO:

24
NC[C@H]1CCCOCC1 C7H15NO
H 0.8984 -1.8987 -1.1547
O 2.2972 -0.6706 -0.2378
H -2.0712 -0.6481 1.8911
H 2.4858 -0.2919 -2.2579
C 0.7868 0.8188 -1.5188
C 0.1871 -1.2581 0.7957
C -0.7143 -0.1269 0.3102
H -3.3551 0.6491 0.3296
C -1.6763 0.2644 1.4277
H 0.7546 1.4311 0.5552
C 1.2951 -1.6672 -0.1600
H 0.6652 -0.9622 1.7344
H -1.1165 0.7967 2.2003
N -2.7239 1.1574 0.9354
H 1.7833 -2.5670 0.2153
H -0.4273 -2.1367 1.0142
H -1.3195 -0.5097 -0.5231
H 0.9114 1.7438 -2.0852
H 0.1695 0.1664 -2.1411
H -3.2803 1.5090 1.7020
H -0.6762 1.8913 -0.3578
C 0.0491 1.0924 -0.2092
C 2.1769 0.2142 -1.3357
H 2.8998 1.0025 -1.1299

Rotational constants (GHz): 3.020, 1.053, 0.849

NC[C@H]1CCCS[C@H](S(=O)(=O)c2cn[nH]c2)C1, C10H17N3O2S2:

34
NC[C@H]1CCCS[C@H](S(=O)(=O)c2cn[nH]c2)C1 C10H17N3O2S2
H 0.5771 -0.7960 -1.8496
O 2.7596 -0.3623 -0.4126
H -3.5499 -1.3590 0.7957
S 1.8816 -1.0079 0.5208
C -1.3722 0.7468 -2.6407
H -0.2780 -2.0404 -0.9678
H -1.8773 -1.2742 -2.3746
S 0.1691 1.4003 0.4531
C 0.3553 2.0348 -1.2291
C 2.8422 0.7510 2.5527
H 0.7273 3.0477 -1.0750
C -0.9500 2.0729 -2.0159
C 0.2120 -0.3877 0.2280
N 3.0560 0.7402 3.8583
C 2.2892 -0.4740 2.1185
H -3.5586 0.0455 -1.2164
H 2.7265 -0.7282 5.2270
H -2.3845 0.5320 0.0015
H -1.7362 2.4594 -1.3646
H -0.8350 2.7965 -2.8273
C 2.1807 -1.2468 3.2558
C -0.2190 -0.9640 -1.1217
H -0.4057 -0.8126 1.0204
H 1.1436 1.4787 -1.7363
H 3.0859 1.6141 1.9603
H 1.8328 -2.2550 3.3911
H -0.6356 0.4756 -3.4019
C -1.5442 -0.4630 -1.7162
O 1.7985 -2.4416 0.5650
N -2.8290 -1.4909 0.0993
C -2.6506 -0.2694 -0.6870
N 2.6428 -0.4826 4.2583
H -3.1405 -2.2476 -0.4972
H -2.3139 0.9079 -3.1716

Rotational constants (GHz): 0.698, 0.260, 0.243

NC[C@H]1CCCc2c1ncc1ncccc21, C13H15N3:

31
NC[C@H]1CCCc2c1ncc1ncccc21 C13H15N3
H -0.9867 0.9628 -2.6709
C 4.3011 0.7033 0.5590
C 1.6597 -0.0483 0.5494
H -2.5250 1.0278 0.6871
H -2.3942 0.7418 -3.4418
C 2.1244 1.2084 0.1124
H 2.3444 -1.9503 1.3512
C -1.7717 -1.6355 1.1843
H -3.6519 0.8138 -1.5208
C 3.9501 -0.5883 1.0141
C -2.5965 1.0783 -1.4363
H 1.5136 3.1044 -0.7055
C -0.2646 -1.6482 0.9730
C -2.0664 0.4691 -0.1379
H -2.0071 -1.0670 2.0881
C 2.6343 -0.9665 1.0118
C 1.1668 2.1344 -0.3695
C -2.4620 -0.9959 -0.0075
H 0.2375 -1.9261 1.9015
H -0.0048 -2.4168 0.2379
H -2.1280 -2.6534 1.3445
H -2.1831 -1.5157 -0.9266
H 5.3401 1.0092 0.5607
C 0.2624 -0.3191 0.4946
H 4.7236 -1.2602 1.3573
N -1.8938 0.5200 -2.5923
N -0.1129 1.8764 -0.4362
H -2.5255 2.1658 -1.3781
N 3.4324 1.5837 0.1187
C -0.5691 0.6574 -0.0131
H -3.5467 -1.0653 0.0905

Rotational constants (GHz): 1.057, 0.398, 0.313

NC[C@H]1CCCc2nccnc21, C9H13N3:

25
NC[C@H]1CCCc2nccnc21 C9H13N3
N 0.8115 2.3982 -0.8582
N -1.5010 1.2529 0.1931
H -2.1429 -0.7693 -1.3087
C -0.3375 0.5958 0.2100
H -2.4476 3.0035 -0.3551
H 2.2174 -0.3411 1.6609
H 0.8261 -1.9017 -0.5666
H -0.3671 4.0354 -1.2942
H 0.9664 -2.4625 1.0945
H -2.4621 -1.0681 0.9922
C 2.1673 -0.7211 0.6367
C 2.1392 0.4430 -0.3428
C -0.3534 3.0435 -0.8627
H -1.5170 -2.5552 0.8975
C -1.5044 2.4734 -0.3410
N -1.7800 -1.6448 -0.9535
H 2.9332 1.1632 -0.1492
C -0.3362 -0.7807 0.8399
H -2.4668 -2.3513 -1.1771
C 0.9155 -1.5693 0.4699
C 0.8267 1.1745 -0.3234
H -0.3349 -0.6251 1.9254
H 2.2971 0.0699 -1.3586
C -1.6141 -1.5451 0.4969
H 3.0646 -1.3180 0.4740

Rotational constants (GHz): 1.313, 0.970, 0.629

NC[C@H]1CCN(C(F)F)O1, C5H10F2N2O:

20
NC[C@H]1CCN(C(F)F)O1 C5H10F2N2O
F -2.4599 -1.2187 2.2838
H -0.1127 1.9711 -1.6243
F -0.8110 -2.2289 1.2991
C 0.9485 -0.0140 0.7787
C -1.8471 -1.3511 1.0927
C 0.4930 -0.4493 -0.6151
N -1.4350 -0.0636 0.6569
C -0.3330 0.5299 1.4157
H -0.4465 0.2807 2.4676
H 2.1646 0.1493 -1.7798
H 0.6683 -0.0296 -2.6958
H 1.7047 0.7632 0.7117
O -0.9389 -0.1975 -0.6670
H -0.3968 1.6071 1.2901
H 1.3528 2.3118 -2.2437
H -2.5142 -1.7953 0.3615
C 1.0915 0.3438 -1.7572
H 0.6603 -1.5161 -0.7705
N 0.8747 1.7688 -1.5392
H 1.3367 -0.8618 1.3349

Rotational constants (GHz): 3.094, 0.823, 0.802